## Calculated electron affinities of radicals (gas phase, 298.15 K, machine-learned potential, ±0.6 kcal/mol)

radical: anion, electron affinity (kcal/mol)
COC(=O)C1=CC(C(C)(C)C)=N[N]1: COC(=O)c1cc(C(C)(C)C)n[n-]1, 78.1